Calculated geometry (gas phase, Å, at the energy minimum)

C=C[C@@H](O)CC[C@@H](NNC)Oc1nc2nc(C)nnc2nc1CC, C15H23N7O2

Rotational constants (GHz): 0.408, 0.117, 0.101

47
C=C[C@@H](O)CC[C@@H](NNC)Oc1nc2nc(C)nnc2nc1CC C15H23N7O2
C 2.5351 -2.0670 5.1631
C 1.2375 -2.0740 4.8676
C 0.6888 -1.7363 3.5187
O -0.2136 -2.7723 3.1550
C -0.0192 -0.3763 3.5620
C -0.9028 -0.0599 2.3591
C -0.1672 0.2581 1.0758
N 0.6869 -0.7639 0.5900
N 0.0167 -2.0006 0.3532
C 1.0126 -3.0194 0.0406
O -1.2669 0.5740 0.1284
C -0.9449 1.1462 -1.0249
N 0.2943 1.4010 -1.3305
C 0.4886 1.9950 -2.5428
N 1.7432 2.2722 -2.9193
C 1.8586 2.8462 -4.1047
C 3.2184 3.2047 -4.6048
N 0.8323 3.1616 -4.9432
N -0.3917 2.8879 -4.5830
C -0.5896 2.3036 -3.3861
N -1.8847 2.0217 -3.0453
C -2.0770 1.4511 -1.8941
C -3.4646 1.0783 -1.4763
C -3.7215 -0.4194 -1.6496
H 2.8908 -2.2910 6.1581
H 3.2769 -1.8348 4.4097
H 0.4995 -2.3181 5.6241
H 1.5125 -1.6875 2.8027
H -0.4010 -2.6484 2.2122
H -0.6601 -0.3632 4.4462
H 0.7345 0.4027 3.7033
H -1.5135 0.8138 2.5872
H -1.5927 -0.8832 2.1774
H 0.4369 1.1603 1.1581
H 1.1653 -0.4327 -0.2430
H -0.6119 -1.8993 -0.4403
H 1.6780 -2.7215 -0.7758
H 0.4939 -3.9329 -0.2416
H 1.6105 -3.2139 0.9275
H 3.3659 2.8003 -5.6038
H 3.3091 4.2877 -4.6766
H 3.9760 2.8221 -3.9292
H -3.6157 1.3570 -0.4338
H -4.1505 1.6518 -2.0957
H -3.5873 -0.7122 -2.6899
H -3.0458 -1.0063 -1.0289
H -4.7406 -0.6631 -1.3566

C#CCCC[C@@H](Br)c1ccc(OC)cc1, C13H15BrO

Rotational constants (GHz): 0.684, 0.239, 0.196

30
C#CCCC[C@@H](Br)c1ccc(OC)cc1 C13H15BrO
C -2.0730 -1.6596 -3.3708
C -1.7414 -2.4926 -2.5640
C -1.2971 -3.4777 -1.5783
C 0.1940 -3.3557 -1.2482
C 0.6167 -1.9610 -0.8023
C -0.2287 -1.3491 0.3013
Br -0.2095 -2.5290 1.8926
C 0.1915 0.0301 0.6961
C 1.4955 0.3109 1.1210
C 1.8700 1.5976 1.4536
C 0.9440 2.6427 1.3707
O 1.4085 3.8700 1.7212
C 0.4846 4.9397 1.6739
C -0.3560 2.3821 0.9544
C -0.7176 1.0752 0.6233
H -2.3746 -0.9397 -4.0903
H -1.5035 -4.4790 -1.9567
H -1.8881 -3.3658 -0.6675
H 0.7774 -3.6253 -2.1292
H 0.4268 -4.0797 -0.4675
H 1.6618 -1.9805 -0.4910
H 0.5459 -1.2712 -1.6480
H -1.2773 -1.3358 0.0155
H 2.2161 -0.4908 1.2117
H 2.8727 1.8215 1.7881
H 0.1105 5.0934 0.6603
H -0.3554 4.7638 2.3476
H 1.0293 5.8206 1.9959
H -1.0915 3.1682 0.8855
H -1.7320 0.8768 0.3014

COC(=O)CNC(=O)[C@@H](N)OC(C)=O, C7H12N2O5

Rotational constants (GHz): 1.741, 0.283, 0.272

26
COC(=O)CNC(=O)[C@@H](N)OC(C)=O C7H12N2O5
C 1.8675 2.6405 -4.0169
O 1.1005 1.5352 -3.5207
C 1.2943 1.2612 -2.2292
O 2.0484 1.8669 -1.5109
C 0.4449 0.0965 -1.7955
N 0.6894 -0.1746 -0.4073
C -0.0552 -1.0840 0.2447
O -0.9123 -1.7659 -0.2866
C 0.3243 -1.2704 1.7219
N 0.9393 -0.1105 2.2773
O -0.8227 -1.7779 2.4302
C -1.9132 -0.9897 2.3873
C -3.1096 -1.6843 2.9551
O -1.9011 0.1294 1.9358
H 2.9295 2.4409 -3.9047
H 1.6136 3.5465 -3.4740
H 1.6007 2.7306 -5.0629
H 0.6780 -0.7664 -2.4211
H -0.6058 0.3328 -1.9717
H 1.3361 0.4067 0.1019
H 1.0277 -2.0992 1.7689
H 0.2626 0.6345 2.3723
H 1.3559 -0.3059 3.1749
H -2.8457 -2.2184 3.8638
H -3.4528 -2.4138 2.2230
H -3.8944 -0.9607 3.1443

F[C@@H]1C[C@H](Cl)C[C@@H]1F, C5H7ClF2

Rotational constants (GHz): 3.133, 1.073, 0.948

15
F[C@@H]1C[C@H](Cl)C[C@@H]1F C5H7ClF2
F 1.2774 1.2063 -1.1734
C 0.9215 0.8909 0.1292
C 1.0821 -0.6089 0.3415
C -0.3018 -1.2245 0.0269
Cl -0.2098 -2.5682 -1.1417
C -1.1655 -0.0725 -0.4820
C -0.5759 1.1041 0.2746
F -0.9861 2.3211 -0.2101
H 1.5233 1.5129 0.7877
H 1.8522 -0.9867 -0.3255
H 1.3794 -0.8329 1.3645
H -0.7350 -1.6622 0.9215
H -2.2259 -0.2221 -0.3019
H -0.9986 0.0809 -1.5470
H -0.8373 1.0617 1.3356

CC(C)(CS(N)(=O)=O)[C@@H](c1c(N)cc([N+](=O)[O-])cc1Br)C(F)(F)F, C12H15BrF3N3O4S

Rotational constants (GHz): 0.317, 0.128, 0.110

39
CC(C)(CS(N)(=O)=O)[C@@H](c1c(N)cc([N+](=O)[O-])cc1Br)C(F)(F)F C12H15BrF3N3O4S
C 0.9759 1.4473 1.4273
C 0.0006 0.2690 1.3257
C -1.4045 0.8642 1.1796
C 0.1229 -0.4922 2.6632
S -1.2211 -1.5857 3.0866
N -0.5492 -2.4789 4.2919
O -1.4866 -2.4453 1.9745
O -2.2634 -0.8093 3.6797
C 0.2518 -0.6860 0.1055
C 0.0645 -0.0365 -1.2607
C 1.0216 0.7940 -1.8935
N 2.2528 1.1037 -1.3419
C 0.7300 1.3943 -3.1239
C -0.4749 1.1501 -3.7375
N -0.7539 1.7975 -5.0276
O 0.1026 2.5405 -5.4837
O -1.8246 1.5525 -5.5607
C -1.4246 0.3055 -3.1954
C -1.1257 -0.2786 -1.9745
Br -2.4446 -1.4822 -1.3411
C 1.5017 -1.5656 0.1855
F 1.8423 -2.0469 -1.0113
F 2.6023 -0.9427 0.6735
F 1.3067 -2.6173 0.9862
H 0.9661 2.0428 0.5186
H 1.9985 1.1339 1.6246
H 0.6554 2.0860 2.2506
H -1.6405 1.4619 2.0591
H -1.4444 1.5119 0.3045
H -2.1717 0.1004 1.0769
H 0.1409 0.2271 3.4822
H 1.0336 -1.0827 2.7215
H -0.3701 -3.4284 3.9980
H -1.1099 -2.4255 5.1299
H -0.5347 -1.4362 0.1813
H 2.6416 0.4811 -0.6594
H 2.9346 1.4208 -2.0086
H 1.4471 2.0486 -3.5963
H -2.3490 0.1065 -3.7100

NS(=O)(=O)[C@@H](Cc1nnco1)CN1CS[C@@H]2NCO[C@]23CCC[C@H]13, C13H21N5O4S2

Rotational constants (GHz): 0.349, 0.135, 0.115

45
NS(=O)(=O)[C@@H](Cc1nnco1)CN1CS[C@@H]2NCO[C@]23CCC[C@H]13 C13H21N5O4S2
N -1.6344 -1.1013 -2.0904
S -2.0810 -2.0063 -0.8137
O -3.4298 -2.4161 -1.0476
O -1.0518 -2.9666 -0.5711
C -2.0844 -0.8972 0.6011
C -2.8104 -1.5879 1.7532
C -3.2105 -0.6012 2.7874
N -3.1262 0.6842 2.7453
N -3.6613 1.1521 3.9565
C -4.0116 0.1007 4.6037
O -3.7624 -1.0542 3.9405
C -0.6588 -0.5148 0.9958
N 0.0624 0.2039 -0.0595
C -0.3794 1.6020 -0.0388
S 0.1271 2.5562 -1.4884
C 1.8538 2.3092 -1.0356
N 2.8794 2.8441 -1.9062
C 4.0539 1.9832 -1.6338
O 3.6201 0.9546 -0.7506
C 2.2149 0.8419 -1.0057
C 1.9766 0.0067 -2.2672
C 1.9579 -1.4542 -1.7670
C 1.9807 -1.3753 -0.2277
C 1.5280 0.0474 0.0986
H -2.4077 -0.5607 -2.4525
H -0.8221 -0.5329 -1.8487
H -2.6677 -0.0300 0.2904
H -3.7052 -2.0892 1.3817
H -2.1759 -2.3534 2.2037
H -4.4624 0.0389 5.5765
H -0.7056 0.0853 1.9140
H -0.1261 -1.4348 1.2212
H -1.4665 1.6334 -0.0112
H -0.0142 2.1184 0.8598
H 1.9419 2.6859 -0.0087
H 3.0801 3.8068 -1.6773
H 4.4139 1.5483 -2.5677
H 4.8639 2.5224 -1.1448
H 1.0338 0.2882 -2.7312
H 2.7593 0.1915 -2.9999
H 2.8165 -2.0115 -2.1351
H 1.0660 -1.9747 -2.1100
H 1.3711 -2.1517 0.2263
H 2.9984 -1.4840 0.1457
H 1.8557 0.3925 1.0892